Enthalpies of isomers (calculated, gas phase, 298.15 K)

**C8H9NO3 (±0.2 kcal/mol)**

isomer: relative enthalpy (kcal/mol)
- C#C[C@H]1C[C@@H](NC(C)=O)OC1=O: 0.2
- C#C[C@H]1C[C@H](NC(C)=O)OC1=O: 0.0

**C7H8FN3 (±0.5 kcal/mol)**

- Fc1nccc2c1CNCN2: 0.0
- C=Cc1nc(F)cc(CN)n1: 7.7

**C6H9N3 (±0.19 kcal/mol)**

- C=CC/C=C/CN=[N+]=[N-]: 0.0
- C=CC/C=C\CN=[N+]=[N-]: 1.5

**C8H10O2 (±0.5 kcal/mol)**

- C#CCCO/C=C/[C@H]1CO1: 58.2
- O=C(O)C1=C[C@H](C2CC2)C1: 5.2
- O=C(O)C[C@H]1C=C1C1CC1: 24.8
- C#CC[C@H](CC=O)C(C)=O: 10.2
- C#CC[C@H]1CC[C@H](O)C1=O: 6.8
- CO/C=C(\C)c1ccco1: 0.0
- O=C/C=C/C=C/C=C/CO: 6.1
- C#C[C@H](O)C(=O)CC(=C)C: 23.6